**Bond dissociation enthalpy by substituent (computed, isolated molecules, 298.15 K, ±1.9 kJ/mol)**

substituent,molecule,product,bond dissociation enthalpy (kJ/mol)
formyl,O=CCOCO,O=C[CH]OCO + [H],334
4-nitrophenyl,O=[N+]([O-])c1ccc(COCO)cc1,O=[N+]([O-])c1ccc([CH]OCO)cc1 + [H],342
acetyl,CC(=O)COCO,CC(=O)[CH]OCO + [H],343
ethynyl,C#CCOCO,C#C[CH]OCO + [H],354
methoxycarbonyl,COC(=O)COCO,COC(=O)[CH]OCO + [H],360
carbamoyl,NC(=O)COCO,NC(=O)[CH]OCO + [H],366
carboxy,O=C(O)COCO,O=C(O)[CH]OCO + [H],374
nitro,O=[N+]([O-])COCO,O=[N+]([O-])[CH]OCO + [H],385
mercapto,OCOCS,OCO[CH]S + [H],396
benzyl,OCOCCc1ccccc1,OCO[CH]Cc1ccccc1 + [H],401
hydroxy,OCOCO,O[CH]OCO + [H],401
aminomethyl,NCCOCO,NC[CH]OCO + [H],402
tert-butyl,CC(C)(C)COCO,CC(C)(C)[CH]OCO + [H],404
isopropyl,CC(C)COCO,CC(C)[CH]OCO + [H],405
methoxy,COCOCO,CO[CH]OCO + [H],406
H,COCO,[CH2]OCO + [H],406
hydroxymethyl,OCCOCO,OC[CH]OCO + [H],408
acetamido,CC(=O)NCOCO,CC(=O)N[CH]OCO + [H],413
fluoro,OCOCF,OCO[CH]F + [H],417
acetoxy,CC(=O)OCOCO,CC(=O)O[CH]OCO + [H],426

substituent,molecule,product,bond dissociation enthalpy (kJ/mol)
bromo,CCC(C)CBr,CC[C](C)CBr + [H],388
methylsulfonyl,CCC(C)CS(C)(=O)=O,CC[C](C)CS(C)(=O)=O + [H],395
tert-butyl,CCC(C)CC(C)(C)C,CC[C](C)CC(C)(C)C + [H],397
trifluoromethyl,CCC(C)CC(F)(F)F,CC[C](C)CC(F)(F)F + [H],402
nitro,CCC(C)C[N+](=O)[O-],CC[C](C)C[N+](=O)[O-] + [H],403
aminomethyl,CCC(C)CCN,CC[C](C)CCN + [H],403
benzyl,CCC(C)CCc1ccccc1,CC[C](C)CCc1ccccc1 + [H],403
isopropyl,CCC(C)CC(C)C,CC[C](C)CC(C)C + [H],403
dimethylamino,CCC(C)CN(C)C,CC[C](C)CN(C)C + [H],404
ethyl,CCCC(C)CC,CCC[C](C)CC + [H],405
H,CCC(C)C,CC[C](C)C + [H],405
methyl,CCC(C)CC,CC[C](C)CC + [H],406
hydroxy,CCC(C)CO,CC[C](C)CO + [H],406
phenyl,CCC(C)Cc1ccccc1,CC[C](C)Cc1ccccc1 + [H],407
fluoro,CCC(C)CF,CC[C](C)CF + [H],407
vinyl,C=CCC(C)CC,C=CC[C](C)CC + [H],407
acetamido,CCC(C)CNC(C)=O,CC[C](C)CNC(C)=O + [H],409
methoxy,CCC(C)COC,CC[C](C)COC + [H],409
ethynyl,C#CCC(C)CC,C#CC[C](C)CC + [H],410
cyano,CCC(C)CC#N,CC[C](C)CC#N + [H],412

substituent,molecule,product,bond dissociation enthalpy (kJ/mol)
dimethylamino,CN(C)c1ccc(Cc2ccccc2)[nH]1,CN(C)c1c[c]c(Cc2ccccc2)[nH]1 + [H],497
trimethylsilyl,C[Si](C)(C)c1ccc(Cc2ccccc2)[nH]1,C[Si](C)(C)c1c[c]c(Cc2ccccc2)[nH]1 + [H],498
cyclopropyl,c1ccc(Cc2ccc(C3CC3)[nH]2)cc1,[c]1cc(C2CC2)[nH]c1Cc1ccccc1 + [H],498
isopropyl,CC(C)c1ccc(Cc2ccccc2)[nH]1,CC(C)c1c[c]c(Cc2ccccc2)[nH]1 + [H],498
methyl,Cc1ccc(Cc2ccccc2)[nH]1,Cc1c[c]c(Cc2ccccc2)[nH]1 + [H],499
ethyl,CCc1ccc(Cc2ccccc2)[nH]1,CCc1c[c]c(Cc2ccccc2)[nH]1 + [H],499
propargyl,C#CCc1ccc(Cc2ccccc2)[nH]1,C#CCc1c[c]c(Cc2ccccc2)[nH]1 + [H],499
H,c1ccc(Cc2ccc[nH]2)cc1,[c]1cc[nH]c1Cc1ccccc1 + [H],499
bromo,Brc1ccc(Cc2ccccc2)[nH]1,Brc1c[c]c(Cc2ccccc2)[nH]1 + [H],499
hydroxymethyl,OCc1ccc(Cc2ccccc2)[nH]1,OCc1c[c]c(Cc2ccccc2)[nH]1 + [H],499
acetyl,CC(=O)c1ccc(Cc2ccccc2)[nH]1,CC(=O)c1c[c]c(Cc2ccccc2)[nH]1 + [H],499
carbamoyl,NC(=O)c1ccc(Cc2ccccc2)[nH]1,NC(=O)c1c[c]c(Cc2ccccc2)[nH]1 + [H],499
isopropenyl,C=C(C)c1ccc(Cc2ccccc2)[nH]1,C=C(C)c1c[c]c(Cc2ccccc2)[nH]1 + [H],499
vinyl,C=Cc1ccc(Cc2ccccc2)[nH]1,C=Cc1c[c]c(Cc2ccccc2)[nH]1 + [H],500
acetamido,CC(=O)Nc1ccc(Cc2ccccc2)[nH]1,CC(=O)Nc1c[c]c(Cc2ccccc2)[nH]1 + [H],500
formyl,O=Cc1ccc(Cc2ccccc2)[nH]1,O=Cc1c[c]c(Cc2ccccc2)[nH]1 + [H],500
carboxy,O=C(O)c1ccc(Cc2ccccc2)[nH]1,O=C(O)c1c[c]c(Cc2ccccc2)[nH]1 + [H],500
nitro,O=[N+]([O-])c1ccc(Cc2ccccc2)[nH]1,O=[N+]([O-])c1c[c]c(Cc2ccccc2)[nH]1 + [H],502